Relaxed molecules, calculated positions (Å). Atoms in the order of the SMILES, hydrogens last

## COC/C=C/C=C/C=C\c1ccc(N)cc1

Bonds of each atom but hydrogen, with their lengths:
C1: O2 1.409, H17 1.094, H18 1.095, H19 1.085
O2: C1 1.409, C3 1.406
C3: O2 1.406, C4 1.491, H20 1.099, H21 1.099
C4: C3 1.491, C5 1.340, H22 1.085
C5: C4 1.340, C6 1.446, H23 1.083
C6: C5 1.446, C7 1.349, H24 1.087
C7: C6 1.349, C8 1.446, H25 1.083
C8: C7 1.446, C9 1.351, H26 1.084
C9: C8 1.351, C10 1.466, H27 1.084
C10: C9 1.466, C11 1.399, C16 1.399
C11: C10 1.399, C12 1.386, H28 1.083
C12: C11 1.386, C13 1.396, H29 1.083
C13: C12 1.396, N14 1.397, C15 1.396
N14: C13 1.397, H30 1.005, H31 1.006
C15: C13 1.396, C16 1.386, H32 1.083
C16: C10 1.399, C15 1.386, H33 1.082

Double bonds: C4=C5, C6=C7, C8=C9
Aromatic bonds: C10:C11, C10:C16, C11:C12, C12:C13, C13:C15, C15:C16

Angles: C1–O2–C3 111°, O2–C3–C4 111°, C3–C4–C5 125°, C4–C5–C6 123°, C5–C6–C7 124°, C6–C7–C8 123°, C7–C8–C9 127°, C8–C9–C10 128°, C9–C10–C11 119°, C9–C10–C16 123°, C11–C10–C16 117°, C10–C11–C12 122°, C11–C12–C13 120°, C12–C13–N14 121°, C12–C13–C15 119°, N14–C13–C15 121°, C13–C15–C16 121°, C10–C16–C15 121°

atom x y z
C1 -4.962 -0.183 -3.110
O2 -3.581 -0.160 -2.833
C3 -2.822 -0.171 -4.016
C4 -1.364 -0.159 -3.704
C5 -0.849 -0.175 -2.467
C6 0.572 -0.162 -2.200
C7 1.098 -0.185 -0.958
C8 2.522 -0.209 -0.708
C9 3.136 -0.152 0.494
C10 2.518 0.050 1.808
C11 3.050 -0.601 2.926
C12 2.504 -0.441 4.190
C13 1.404 0.397 4.383
N14 0.888 0.611 5.663
C15 0.884 1.079 3.281
C16 1.434 0.908 2.020
H17 -5.241 -1.089 -3.656
H18 -5.261 0.688 -3.703
H19 -5.484 -0.164 -2.159
H20 -3.077 0.700 -4.636
H21 -3.066 -1.062 -4.611
H22 -0.703 -0.137 -4.564
H23 -1.522 -0.198 -1.619
H24 1.241 -0.130 -3.056
H25 0.426 -0.223 -0.110
H26 3.152 -0.327 -1.582
H27 4.212 -0.286 0.504
H28 3.904 -1.255 2.798
H29 2.935 -0.961 5.036
H30 1.040 -0.150 6.302
H31 -0.072 0.912 5.675
H32 0.054 1.760 3.420
H33 1.032 1.475 1.191

## CC/C=C/C=C\C=C/B(O)O

Bonds of each atom but hydrogen, with their lengths:
C1: C2 1.528, H12 1.090, H13 1.089, H14 1.089
C2: C1 1.528, C3 1.494, H15 1.093, H16 1.090
C3: C2 1.494, C4 1.343, H17 1.087
C4: C3 1.343, C5 1.448, H18 1.084
C5: C4 1.448, C6 1.351, H19 1.085
C6: C5 1.351, C7 1.448, H20 1.081
C7: C6 1.448, C8 1.353, H21 1.084
C8: C7 1.353, B9 1.556, H22 1.088
B9: C8 1.556, O10 1.363, O11 1.372
O10: B9 1.363, H23 0.960
O11: B9 1.372, H24 0.956

Double bonds: C3=C4, C5=C6, C7=C8

Angles: C1–C2–C3 112°, C2–C3–C4 125°, C3–C4–C5 123°, C4–C5–C6 127°, C5–C6–C7 125°, C6–C7–C8 126°, C7–C8–B9 129°, C8–B9–O10 122°, C8–B9–O11 121°, O10–B9–O11 117°

atom x y z
C1 -1.967 -3.962 -1.274
C2 -2.417 -2.508 -1.139
C3 -1.322 -1.551 -1.481
C4 -0.783 -0.668 -0.624
C5 0.293 0.227 -0.997
C6 0.911 1.135 -0.210
C7 0.591 1.372 1.182
C8 1.198 2.268 1.994
B9 2.361 3.247 1.660
O10 2.911 3.326 0.415
O11 2.884 4.079 2.617
H12 -1.619 -4.168 -2.286
H13 -2.784 -4.647 -1.054
H14 -1.147 -4.175 -0.589
H15 -3.267 -2.337 -1.804
H16 -2.763 -2.316 -0.123
H17 -0.929 -1.598 -2.493
H18 -1.173 -0.627 0.387
H19 0.630 0.143 -2.025
H20 1.703 1.733 -0.638
H21 -0.205 0.770 1.604
H22 0.819 2.296 3.013
H23 3.613 3.980 0.392
H24 2.462 3.985 3.470